Calculated enthalpies of isomers (gas phase, 298.15 K, ±0.9 kJ/mol)

**C6H10O4S**

| isomer | ΔH relative to the lowest isomer listed (kJ/mol) |
| --- | --- |
| C[C@@H]1C[C@@H](S(C)(=O)=O)C(=O)O1 | 0 |
| C[C@@H]1C[C@H](S(C)(=O)=O)C(=O)O1 | 4 |

**C11H15ClS**

| isomer | ΔH relative to the lowest isomer listed (kJ/mol) |
| --- | --- |
| ClC[C@H]1CC[C@@H](c2cccs2)CC1 | 9 |
| ClC[C@H]1CC[C@H](c2cccs2)CC1 | 0 |

**C9H16OS**

| isomer | ΔH relative to the lowest isomer listed (kJ/mol) |
| --- | --- |
| C1CC[C@@H]2CCOC[C@H]2SC1 | 0 |
| C1CC[C@@H]2CCOC[C@@H]2SC1 | 15 |

**C15H23N3O3S**

| isomer | ΔH relative to the lowest isomer listed (kJ/mol) |
| --- | --- |
| C[C@@](Oc1cccnc1)([C@H]1CCNC1)[C@H]1C[C@@H](S(N)(=O)=O)C1 | 4 |
| C[C@@](Oc1cccnc1)([C@@H]1CCNC1)[C@H]1C[C@@H](S(N)(=O)=O)C1 | 0 |
| C[C@@](Oc1cccnc1)([C@@H]1CCNC1)[C@H]1C[C@H](S(N)(=O)=O)C1 | 1 |
| C[C@@](Oc1cccnc1)([C@H]1CCNC1)[C@H]1C[C@H](S(N)(=O)=O)C1 | 1 |